# Calculated tautomeric equilibria (isolated molecules, 298.15 K, machine-learned potential, ±0.5 kcal/mol)

tautomer A: tautomer B | ΔH (A to B) (kcal/mol) | ΔG (A to B) (kcal/mol)
O=C(NC[N+](=O)[O-])OCBr: O=C(NC=[N+]([O-])O)OCBr | 12.3 | 12.0
O=C(NC[N+](=O)[O-])OCBr: [O-][N+](O)=CN=C(O)OCBr | 22.4 | 23.1
O=C(NC[N+](=O)[O-])OCBr: O=[N+]([O-])CN=C(O)OCBr | 18.7 | 19.4
COc1ccc(C(=N)CCCO)cc1: COc1ccc(C(N)=CCCO)cc1 | 2.5 | 1.8
C=CC(NC(=O)c1ccccc1)C(C)(C)C: C=CC(N=C(O)c1ccccc1)C(C)(C)C | 11.4 | 11.8
CC(C)C(O)C(=O)OCC=O: CC(C)C(=O)C(O)OCC=O | 13.6 | 13.2
CC(C)C(O)C(=O)OCC=O: CC(C)C(=O)C(O)OC=CO | 20.1 | 19.3
CC(C)C(O)C(=O)OCC=O: CC(C)C(O)=C(O)OCC=O | 25.8 | 25.6
CC(C)C(O)C(=O)OCC=O: CC(C)C(O)C(=O)OC=CO | 7.9 | 7.7
N#CCCC(=S)c1ccccc1: N#CCC=C(S)c1ccccc1 | 0.7 | 0.1
NC(=O)Cc1ccc(F)cc1: NC(O)=Cc1ccc(F)cc1 | 19.3 | 19.6
NC(=O)Cc1ccc(F)cc1: N=C(O)Cc1ccc(F)cc1 | 10.1 | 10.4
CS(=O)(=O)CC(=O)C=C(O)c1ccc(N)cc1: CS(=O)(=O)C=C(O)CC(=O)C1C=CC(=N)C=C1 | 36.8 | 37.2
CS(=O)(=O)CC(=O)C=C(O)c1ccc(N)cc1: CS(=O)(=O)CC(=O)CC(O)=C1C=CC(=N)C=C1 | 28.7 | 28.8
CS(=O)(=O)CC(=O)C=C(O)c1ccc(N)cc1: CS(=O)(=O)CC(=O)CC(=O)C1C=CC(=N)C=C1 | 33.1 | 32.2
CS(=O)(=O)CC(=O)C=C(O)c1ccc(N)cc1: CS(=O)(=O)CC(=O)C=C(O)C1=CCC(=N)C=C1 | 28.7 | 28.2